Bond lengths and angles, calculated (gas phase, atoms numbered as in the SMILES, hydrogens last):

**CN(C)c1cccc(F)n1**

bond: length (Å)
- C1-N2: 1.452
- N2-C3: 1.446
- N2-C4: 1.370
- C4:C5: 1.408
- C5:C6: 1.384
- C6:C7: 1.390
- C7:C8: 1.382
- C8-F9: 1.337
- C8:N10: 1.307
- N10:C4: 1.344

angle: value (degrees)
- C1-N2-C3: 116.9
- C1-N2-C4: 118.4
- C3-N2-C4: 118.6
- N2-C4-C5: 122.2
- N2-C4-N10: 116.5
- C5-C4-N10: 121.3
- C4-C5-C6: 118.4
- C5-C6-C7: 120.5
- C6-C7-C8: 115.3
- C7-C8-F9: 118.2
- C7-C8-N10: 126.8
- F9-C8-N10: 115.0
- C8-N10-C4: 117.7

**C[C@@]12CCC[C@@]13CNCC[C@@H]3[C@H](CC(=O)C1CCCCC1)CC2**

bond: length (Å)
- C1-C2: 1.526
- C2-C3: 1.535
- C3-C4: 1.540
- C4-C5: 1.545
- C5-C6: 1.543
- C6-C7: 1.539
- C7-N8: 1.459
- N8-C9: 1.457
- C9-C10: 1.520
- C10-C11: 1.528
- C11-C12: 1.538
- C12-C13: 1.528
- C13-C14: 1.515
- C14=O15: 1.213
- C14-C16: 1.516
- C16-C17: 1.537
- C17-C18: 1.524
- C18-C19: 1.525
- C19-C20: 1.525
- C20-C21: 1.525
- C12-C22: 1.530
- C22-C23: 1.524
- C6-C2: 1.555
- C21-C16: 1.525
- C23-C2: 1.538
- C11-C6: 1.541

angle: value (degrees)
- C1-C2-C3: 111.1
- C1-C2-C6: 115.1
- C1-C2-C23: 109.7
- C3-C2-C6: 103.1
- C3-C2-C23: 108.6
- C6-C2-C23: 109.0
- C2-C3-C4: 105.9
- C3-C4-C5: 106.3
- C4-C5-C6: 106.1
- C5-C6-C7: 108.1
- C5-C6-C2: 102.9
- C5-C6-C11: 115.7
- C7-C6-C2: 111.6
- C7-C6-C11: 106.4

**C[C@@]12CCC[C@@]13CNCC[C@H]3[C@@H](CC(=O)C1CCCCC1)CC2**

bond: length (Å)
- C1-C2: 1.527
- C2-C3: 1.539
- C3-C4: 1.541
- C4-C5: 1.540
- C5-C6: 1.544
- C6-C7: 1.539
- C7-N8: 1.456
- N8-C9: 1.453
- C9-C10: 1.518
- C10-C11: 1.533
- C11-C12: 1.540
- C12-C13: 1.523
- C13-C14: 1.513
- C14=O15: 1.213
- C14-C16: 1.517
- C16-C17: 1.525
- C17-C18: 1.525
- C18-C19: 1.524
- C19-C20: 1.524
- C20-C21: 1.525
- C12-C22: 1.526
- C22-C23: 1.521
- C6-C2: 1.563
- C21-C16: 1.537
- C23-C2: 1.538
- C11-C6: 1.548

angle: value (degrees)
- C1-C2-C3: 109.5
- C1-C2-C6: 117.5
- C1-C2-C23: 108.9
- C3-C2-C6: 102.8
- C3-C2-C23: 108.4
- C6-C2-C23: 109.3
- C2-C3-C4: 106.6
- C3-C4-C5: 105.7
- C4-C5-C6: 106.3
- C5-C6-C7: 106.2
- C5-C6-C2: 101.7
- C5-C6-C11: 111.0
- C7-C6-C2: 112.9
- C7-C6-C11: 108.5

**C[C@@]12CCC[C@]13CNCC[C@@H]3[C@@H](CC(=O)C1CCCCC1)CC2**

bond: length (Å)
- C1-C2: 1.540
- C2-C3: 1.531
- C3-C4: 1.551
- C4-C5: 1.552
- C5-C6: 1.535
- C6-C7: 1.546
- C7-N8: 1.462
- N8-C9: 1.457
- C9-C10: 1.521
- C10-C11: 1.535
- C11-C12: 1.549
- C12-C13: 1.525
- C13-C14: 1.517
- C14=O15: 1.213
- C14-C16: 1.516
- C16-C17: 1.535
- C17-C18: 1.524
- C18-C19: 1.535
- C19-C20: 1.536
- C20-C21: 1.523
- C12-C22: 1.538
- C22-C23: 1.530
- C6-C2: 1.552
- C21-C16: 1.549
- C23-C2: 1.522
- C11-C6: 1.538

angle: value (degrees)
- C1-C2-C3: 106.2
- C1-C2-C6: 112.0
- C1-C2-C23: 108.7
- C3-C2-C6: 102.0
- C3-C2-C23: 117.3
- C6-C2-C23: 110.5
- C2-C3-C4: 103.8
- C3-C4-C5: 106.6
- C4-C5-C6: 103.9
- C5-C6-C7: 106.7
- C5-C6-C2: 101.4
- C5-C6-C11: 117.3
- C7-C6-C2: 112.3
- C7-C6-C11: 107.8

**C=C[C@@H](CN)C[C@@H](C)C=C**

bond: length (Å)
- C1=C2: 1.333
- C2-C3: 1.499
- C3-C4: 1.527
- C4-N5: 1.459
- C3-C6: 1.531
- C6-C7: 1.532
- C7-C8: 1.528
- C7-C9: 1.498
- C9=C10: 1.332

angle: value (degrees)
- C1-C2-C3: 124.8
- C2-C3-C4: 110.0
- C2-C3-C6: 109.6
- C4-C3-C6: 111.6
- C3-C4-N5: 110.3
- C3-C6-C7: 115.6
- C6-C7-C8: 109.7
- C6-C7-C9: 111.0
- C8-C7-C9: 110.3
- C7-C9-C10: 125.0

**O=S(=O)(C[C@@H](O)N1CC[C@@H]2NCCC[C@@H]21)c1nnno1**

bond: length (Å)
- O1=S2: 1.424
- S2=O3: 1.423
- S2-C4: 1.768
- C4-C5: 1.522
- C5-O6: 1.418
- C5-N7: 1.447
- N7-C8: 1.465
- C8-C9: 1.519
- C9-C10: 1.534
- C10-N11: 1.450
- N11-C12: 1.464
- C12-C13: 1.542
- C13-C14: 1.525
- C14-C15: 1.523
- S2-C16: 1.793
- C16:N17: 1.294
- N17:N18: 1.381
- N18:N19: 1.247
- N19:O20: 1.431
- C15-N7: 1.472
- O20:C16: 1.318
- C15-C10: 1.556

angle: value (degrees)
- O1-S2-O3: 122.1
- O1-S2-C4: 108.9
- O1-S2-C16: 105.6
- O3-S2-C4: 109.3
- O3-S2-C16: 105.9
- C4-S2-C16: 103.3
- S2-C4-C5: 111.8
- C4-C5-O6: 105.3
- C4-C5-N7: 110.8
- O6-C5-N7: 115.5
- C5-N7-C8: 114.0
- C5-N7-C15: 117.2
- C8-N7-C15: 105.0
- N7-C8-C9: 102.5